## Tautomers, computed (gas phase, 298.15 K, ±1.5 to 3 kJ/mol)

tautomer A	tautomer B	ΔH (A to B) (kJ/mol)	ΔG (A to B) (kJ/mol)	B at equilibrium (%)
C=C(O)OCOC(=O)OCC(C)C	CC(=O)OCOC(=O)OCC(C)C	-101	-106	>99
C=CC1CCCC(=CO)C1	C=CC1CCCC(C=O)C1	-32	-33	>99
C#CCN=C(O)COC	C#CCNC(=O)COC	-61	-65	>99
C#CCNC(O)=COC	C#CCNC(=O)COC	-105	-107	>99
CC(O)=C1CCC(O)CC1C=O	CC(=O)C1CCC(O)CC1C=O	-55	-53	>99
C=C(O)C1CCC(O)CC1C=O	CC(=O)C1CCC(O)CC1C=O	-56	-61	>99
CC(O)=C1CCC(O)CC1=CO	CC(=O)C1CCC(O)CC1C=O	-60	-62	>99
CC(=O)C1CCC(O)CC1=CO	CC(=O)C1CCC(O)CC1C=O	-35	-35	>99
CC(=CO)CC(C)C	CC(C)CC(C)C=O	-28	-29	>99
OCC=C(O)C(O)=Cc1ccco1	O=C(CCO)C(=O)Cc1ccco1	-29	-33	>99
O=C(Cc1ccco1)C(O)=CCO	O=C(CCO)C(=O)Cc1ccco1	-19	-19	>99
O=C(CCO)C(O)=Cc1ccco1	O=C(CCO)C(=O)Cc1ccco1	8	5	14
OC=C(O)C=CCF	O=C(C=CCF)CO	-32	-29	>99
O=CC(O)C=CCF	O=C(C=CCF)CO	-24	-25	>99
COC(=O)C1=CC(=NN)NCC1=Nc1nnco1	COC(=O)c1cc(NN)ncc1Nc1nnco1	-93	-92	>99
COC(=O)C1=CC(NN)=NCC1=Nc1nnco1	COC(=O)c1cc(NN)ncc1Nc1nnco1	-106	-104	>99
COC(=O)c1cc(=NN)[nH]cc1N=c1[nH]nco1	COC(=O)c1cc(NN)ncc1Nc1nnco1	-83	-79	>99
CCC1=C(O)CCC(Cc2ccccc2)C1	CCC1CC(Cc2ccccc2)CCC1=O	-39	-37	>99
CCC1CC(Cc2ccccc2)CC=C1O	CCC1CC(Cc2ccccc2)CCC1=O	-43	-43	>99
CN(C)CN=C(O)NCCl	CN(C)CNC(=O)NCCl	-48	-50	>99
CN(C)CNC(O)=NCCl	CN(C)CNC(=O)NCCl	-67	-68	>99
C#CC1CCC1=C(N)O	C#CC1CCC1C(N)=O	-101	-101	>99
C#CC1CCC1C(=N)O	C#CC1CCC1C(N)=O	-50	-52	>99
CC(O)=NC1C(O)=NC1c1ccc(Cl)cc1	CC(=O)NC1C(=O)NC1c1ccc(Cl)cc1	-121	-122	>99
CC(=O)NC1C(O)=NC1c1ccc(Cl)cc1	CC(=O)NC1C(=O)NC1c1ccc(Cl)cc1	-56	-59	>99
CC(O)=NC1C(=O)NC1c1ccc(Cl)cc1	CC(=O)NC1C(=O)NC1c1ccc(Cl)cc1	-40	-45	>99
C=C(O)NC1C(O)=NC1c1ccc(Cl)cc1	CC(=O)NC1C(=O)NC1c1ccc(Cl)cc1	-171	-175	>99